**Tautomeric equilibria, calculated (isolated molecules, 298.15 K, machine-learned potential, ±0.6 kcal/mol)**

tautomer A                 tautomer B                 ΔH (A to B) (kcal/mol)  ΔG (A to B) (kcal/mol)  B at equilibrium (%)
CC(=O)OC1CCCC(C(C)C)C1     C=C(O)OC1CCCC(C(C)C)C1     26.3                    27.0                    <1
COC(O)(COc1ccccc1)CC(=O)O  COC(O)(C=C(O)O)COc1ccccc1  22.4                    22.2                    <1